Geometry and vibrations, computed (isolated molecules, Å, at the energy minimum)

CC[C@@]1(N[C@H](C)c2cnnc(O)c2)C[C@@H](C(=O)O)CCN1, C14H22N4O3

Harmonic vibrations (cm^-1): 18, 26, 33, 37, 85, 89, 130, 139, 152, 170, 180, 218, 222, 241, 248, 264, 283, 302, 336, 349, 356, 360, 414, 435, 478, 492, 515, 525, 538, 559, 578, 589, 595, 620, 651, 667, 734, 742, 746, 766, 769, 804, 820, 848, 892, 905, 912, 933, 939, 967, 970, 972, 1001, 1034, 1039, 1055, 1065, 1087, 1100, 1120, 1136, 1140, 1153, 1170, 1172, 1182, 1188, 1194, 1210, 1237, 1281, 1286, 1293, 1298, 1306, 1318, 1336, 1356, 1370, 1376, 1382, 1388, 1403, 1404, 1421, 1429, 1439, 1476, 1488, 1493, 1496, 1498, 1502, 1507, 1509, 1511, 1518, 1525, 1607, 1652, 1811, 2976, 2982, 3028, 3040, 3041, 3042, 3055, 3056, 3086, 3087, 3107, 3110, 3113, 3120, 3124, 3130, 3179, 3216, 3509, 3574, 3770, 3773
Zero-point energy: 229.7 kcal/mol
Entropy at 298.15 K (vibrations below 60 cm^-1 counted as 60): 606.7 J/(mol K)
Rotational constants (GHz): 0.433, 0.180, 0.154

43
CC[C@@]1(N[C@H](C)c2cnnc(O)c2)C[C@@H](C(=O)O)CCN1
O -1.34 4.19 1.62
C -1.52 0.96 2.67
N -2.09 -0.48 0.80
C -0.12 -2.65 -0.48
C -1.53 0.98 -2.66
C 0.41 -1.35 -1.09
C -1.30 1.73 0.28
H -2.24 -1.42 0.49
H -2.55 1.32 2.74
C -2.11 0.17 -1.51
N 3.83 -1.95 -2.55
H 5.84 -1.27 0.30
H -2.07 0.78 -3.58
H 0.34 -3.50 -0.99
H 1.94 -2.03 -3.28
C -1.53 -0.46 2.14
C 1.91 -1.43 -1.20
H 0.02 -1.28 -2.12
H -0.50 -0.86 2.17
H -2.31 2.12 0.27
C 2.74 -1.18 -0.13
H -1.19 -2.74 -0.59
C -0.77 3.29 2.16
H -2.15 -1.09 2.78
H -1.07 1.00 3.66
H 2.37 -0.86 0.83
C -1.33 0.27 -0.19
H -0.17 4.38 3.55
H 0.63 0.61 -0.64
H -2.16 -0.89 -1.80
H 0.31 1.54 1.72
N 4.64 -1.71 -1.51
H -0.48 0.75 -2.84
H 0.15 -2.70 0.58
H -1.60 2.05 -2.47
O -0.08 3.45 3.31
C -0.74 1.85 1.70
H -0.71 2.34 -0.40
H -3.13 0.48 -1.31
C 2.53 -1.82 -2.40
O 4.96 -1.10 0.65
C 4.11 -1.34 -0.36
N 0.07 -0.17 -0.30

CC[C@@]1(N[C@H](C)c2cnnc(O)c2)C[C@H](C(=O)O)CCN1, C14H22N4O3

Harmonic vibrations (cm^-1): 21, 25, 30, 42, 75, 95, 103, 125, 145, 171, 186, 218, 228, 233, 251, 264, 287, 298, 324, 326, 365, 385, 405, 431, 470, 486, 499, 517, 535, 569, 576, 584, 608, 625, 662, 668, 707, 747, 764, 768, 770, 798, 826, 857, 892, 900, 916, 929, 940, 961, 976, 993, 1008, 1032, 1038, 1048, 1060, 1079, 1110, 1124, 1136, 1139, 1150, 1157, 1173, 1185, 1193, 1208, 1214, 1254, 1279, 1284, 1288, 1307, 1312, 1324, 1333, 1341, 1366, 1367, 1373, 1384, 1400, 1409, 1410, 1430, 1446, 1475, 1480, 1491, 1492, 1495, 1498, 1505, 1508, 1512, 1517, 1526, 1610, 1655, 1815, 2952, 3014, 3029, 3034, 3040, 3041, 3051, 3059, 3080, 3091, 3094, 3111, 3111, 3112, 3129, 3129, 3198, 3203, 3516, 3533, 3769, 3769
Zero-point energy: 229.6 kcal/mol
Entropy at 298.15 K (vibrations below 60 cm^-1 counted as 60): 609.8 J/(mol K)
Rotational constants (GHz): 0.501, 0.174, 0.161

43
CC[C@@]1(N[C@H](C)c2cnnc(O)c2)C[C@H](C(=O)O)CCN1
H 0.17 -0.32 1.84
H 3.39 0.93 -1.86
H -2.58 -1.55 2.33
H -1.02 -2.36 2.57
C -1.53 -1.39 2.58
O 3.80 -2.90 -1.07
N -2.84 3.34 1.93
H 0.28 -1.26 -2.83
C 2.50 -0.93 -1.25
C -0.53 -1.24 -2.10
H -1.81 4.85 3.18
H -3.24 0.47 0.47
H 4.61 -3.25 -0.69
C -1.52 0.92 1.70
H -0.65 1.20 -0.91
N 0.22 0.72 -0.71
H -1.40 0.55 -2.95
C -2.75 1.21 1.08
H 1.07 0.95 -2.67
H 2.35 -1.27 -2.28
H -1.19 -1.99 0.29
C -0.88 -0.44 1.58
N -3.38 2.37 1.19
H 2.84 0.90 -0.19
H -0.02 1.81 2.96
O 4.63 -1.06 -0.12
O -1.18 4.13 3.26
H -2.10 -0.94 -3.55
C -1.68 3.12 2.53
C 1.31 -1.41 -0.39
N -1.05 -0.99 0.24
H 1.18 -2.49 -0.50
H -0.82 -2.29 -1.95
H -2.50 -0.37 -1.93
C -0.01 -0.71 -0.75
C 2.60 0.58 -1.20
H 1.55 -1.21 0.65
C 3.76 -1.59 -0.75
C 1.27 1.19 -1.61
C -1.70 -0.45 -2.66
C -0.97 1.92 2.46
H -1.48 -0.99 3.59
H 1.31 2.28 -1.53

CC[C@@]1(NC(F)F)CC[C@H]2CCNC[C@@H]21, C11H20F2N2

Harmonic vibrations (cm^-1): 45, 63, 94, 102, 124, 167, 205, 219, 229, 249, 305, 327, 349, 372, 390, 414, 445, 498, 507, 531, 570, 581, 596, 671, 721, 771, 793, 798, 826, 884, 894, 904, 955, 962, 988, 1000, 1002, 1007, 1033, 1051, 1070, 1096, 1108, 1126, 1137, 1146, 1160, 1169, 1196, 1207, 1230, 1253, 1260, 1270, 1307, 1315, 1322, 1332, 1338, 1358, 1366, 1371, 1375, 1378, 1384, 1399, 1404, 1414, 1418, 1483, 1489, 1492, 1495, 1500, 1504, 1507, 1514, 1514, 1525, 2980, 2993, 3012, 3026, 3028, 3032, 3034, 3042, 3050, 3067, 3074, 3084, 3093, 3094, 3105, 3117, 3120, 3141, 3506, 3548
Zero-point energy: 195.4 kcal/mol
Entropy at 298.15 K (vibrations below 60 cm^-1 counted as 60): 493.6 J/(mol K)
Rotational constants (GHz): 0.939, 0.375, 0.366

35
CC[C@@]1(NC(F)F)CC[C@H]2CCNC[C@@H]21
C -0.78 -2.26 -2.35
C -1.76 1.20 2.01
C 0.37 -2.55 -1.37
H 2.20 0.35 1.81
H -0.38 -1.71 -3.20
N -1.87 -1.46 -1.78
H -2.35 0.39 1.56
C 0.85 -1.23 -0.79
N 0.30 1.89 -0.20
H -0.11 -0.06 2.58
F 1.10 3.92 -0.75
H 1.23 -0.61 -1.61
H 2.89 -1.53 -0.01
H -0.74 -1.16 0.62
C -1.39 -0.21 -1.17
H 1.58 -1.92 1.11
C 0.36 0.68 0.64
C -0.28 0.86 2.03
H 2.47 0.82 0.13
H -2.13 1.34 3.03
C 1.89 -1.24 0.32
C 0.93 3.04 0.27
H -1.21 -3.18 -2.73
H 0.27 1.65 2.56
C 1.84 0.22 0.79
H -1.96 2.12 1.47
H -0.99 0.42 -1.97
F 0.18 3.74 1.20
H 1.17 -3.08 -1.89
H 0.01 -3.20 -0.57
H -2.26 0.30 -0.74
H 1.89 2.83 0.73
C -0.31 -0.48 -0.14
H -0.64 2.11 -0.51
H -2.36 -2.00 -1.09